Computed conformers (gas phase, atoms numbered as in the SMILES, hydrogens last, ±0.4 kJ/mol)

**C(=C/[C@H]1NCC[C@H]2CC[C@@H]2N1)/c1ccno1**

| conformer | shape | ΔE (kJ/mol) |
| --- | --- | --- |
| 1 | C1-C2-C3-N4 149°; C2-C1-C12-C13 25° | 0.0 |
| 2 | C1-C2-C3-N4 83°; C2-C1-C12-C13 171° | 4.2 |
| 3 | C1-C2-C3-N4 147°; C2-C1-C12-C13 -167° | 5.7 |
| 4 | C1-C2-C3-N4 74°; C2-C1-C12-C13 176° | 8.0 |
| 5 | C1-C2-C3-N4 88°; C2-C1-C12-C13 168° | 8.2 |

**C(=C/[C@H]1NCC[C@@H]2CC[C@H]2N1)/c1ccno1**

| conformer | shape | ΔE (kJ/mol) |
| --- | --- | --- |
| 1 | C1-C2-C3-N4 149°; C2-C1-C12-C13 -169° | 0.0 |
| 2 | C1-C2-C3-N4 149°; C2-C1-C12-C13 23° | 1.5 |
| 3 | C1-C2-C3-N4 -57°; C2-C1-C12-C13 168° | 4.5 |
| 4 | C1-C2-C3-N4 148°; C2-C1-C12-C13 -168° | 9.8 |

**C=C(C)c1ccc(-c2ccc(C#N)cc2)[nH]1**

| conformer | shape | ΔE (kJ/mol) |
| --- | --- | --- |
| 1 | C1-C2-C4-C5 178°; C6-C7-C8-C9 -159° | 0.0 |
| 2 | C1-C2-C4-C5 1°; C6-C7-C8-C9 -18° | 4.8 |

**C=CC[C@H](Cl)CCC**

| conformer | shape | ΔE (kJ/mol) |
| --- | --- | --- |
| 1 | C1-C2-C3-C4 -117°; C2-C3-C4-Cl5 -63°; C3-C4-C6-C7 -175°; C4-C6-C7-C8 177° | 0.0 |
| 2 | C1-C2-C3-C4 -120°; C2-C3-C4-Cl5 -171°; C3-C4-C6-C7 -175°; C4-C6-C7-C8 177° | 0.2 |
| 3 | C1-C2-C3-C4 -117°; C2-C3-C4-Cl5 -63°; C3-C4-C6-C7 -179°; C4-C6-C7-C8 58° | 0.6 |
| 4 | C1-C2-C3-C4 121°; C2-C3-C4-Cl5 65°; C3-C4-C6-C7 -177°; C4-C6-C7-C8 59° | 1.7 |
| 5 | C1-C2-C3-C4 110°; C2-C3-C4-Cl5 -180°; C3-C4-C6-C7 54°; C4-C6-C7-C8 176° | 2.7 |

**O=C(Oc1occ2cnccc12)c1ncc[nH]1**

| conformer | shape | ΔE (kJ/mol) |
| --- | --- | --- |
| 1 | O1-C2-O3-C4 1°; C2-O3-C4-O5 -79°; O1-C2-C13-N14 -178° | 0.0 |
| 2 | O1-C2-O3-C4 -3°; C2-O3-C4-O5 83°; O1-C2-C13-N14 178° | 0.1 |
| 3 | O1-C2-O3-C4 2°; C2-O3-C4-O5 137°; O1-C2-C13-N14 179° | 1.5 |
| 4 | O1-C2-O3-C4 1°; C2-O3-C4-O5 112°; O1-C2-C13-N14 1° | 7.8 |

**COC(=O)C[C@H](C)N**

| conformer | shape | ΔE (kJ/mol) |
| --- | --- | --- |
| 1 | C1-O2-C3-O4 -1°; O2-C3-C5-C6 179°; C3-C5-C6-C7 -176°; C5-C6-N8-H18 173° | 0.0 |
| 2 | C1-O2-C3-O4 1°; O2-C3-C5-C6 -174°; C3-C5-C6-C7 -176°; C5-C6-N8-H18 -58° | 3.9 |
| 3 | C1-O2-C3-O4 1°; O2-C3-C5-C6 -166°; C3-C5-C6-C7 63°; C5-C6-N8-H18 -175°; hydrogen bond N8-H···O4 2.26 Å | 5.4 |
| 4 | C1-O2-C3-O4 1°; O2-C3-C5-C6 -144°; C3-C5-C6-C7 58°; C5-C6-N8-H18 -62°; hydrogen bond N8-H···O4 2.28 Å | 8.0 |
| 5 | C1-O2-C3-O4 -1°; O2-C3-C5-C6 160°; C3-C5-C6-C7 -67°; C5-C6-N8-H18 -57° | 9.3 |